Reaction energies, calculated (gas phase, 298.15 K, ±0.5 to 1 kcal/mol):

reaction	type	reaction enthalpy (kcal/mol)	ΔG (kcal/mol)
C#CCC#CCC(C)C + chlorine, ClCl -> C#CCC#CC(Cl)C(C)C + hydrogen chloride, Cl	chlorination of a saturated carbon	-27.7	-26.9
C#CCC#CCC(C)C + hydrogen, [H][H] -> C#CCC=CCC(C)C	hydrogenation of the C#C bond to C=C	-40.9	-31.7
C#CCC#CCC(C)C + hydrogen, [H][H] -> C=CCC#CCC(C)C	hydrogenation of the C#C bond to C=C	-42.9	-33.9
C#CCC#CCC(C)C + methane, C -> acetylene, C#C + CCC#CCC(C)C	exchange of groups with methane	4.0	3.8
CS(=O)C=CCCl + hydrogen bromide, Br -> CS(=O)CC(Br)CCl	addition of hydrogen bromide to the C=C bond	-17.1	-6.3
CS(=O)C=CCCl + 1,3-butadiene, C=CC=C -> CS(=O)C1CC=CCC1CCl	Diels-Alder reaction with 1,3-butadiene	-41.6	-26.4
CS(=O)C=CCCl + methane, C -> C=CS(C)=O + chloroethane, CCCl	exchange of groups with methane	3.9	2.1
CS(=O)C=CCCl + methane, C -> CC=CS(C)=O + chloromethane, CCl	exchange of groups with methane	2.9	1.5
CC(C)c1cc(Cl)nc(O)n1 + nitric acid, O[N+](=O)[O-] -> CC(C)c1nc(O)nc(Cl)c1[N+](=O)[O-] + water, O	nitration of the aromatic ring with nitric acid	-20.3	-19.1
CC(C)c1cc(Cl)nc(O)n1 + chlorine, ClCl -> CC(C)c1nc(O)nc(Cl)c1Cl + hydrogen chloride, Cl	chlorination of the aromatic ring	-24.9	-24.2
CC(C)c1cc(Cl)nc(O)n1 + chlorine, ClCl -> CC(C)(Cl)c1cc(Cl)nc(O)n1 + hydrogen chloride, Cl	chlorination of a saturated carbon	-30.6	-29.4
CC(C)c1cc(Cl)nc(O)n1 + chlorine, ClCl -> CC(CCl)c1cc(Cl)nc(O)n1 + hydrogen chloride, Cl	chlorination of a saturated carbon	-28.7	-28.0
COc1cscc1C + nitric acid, O[N+](=O)[O-] -> COc1csc([N+](=O)[O-])c1C + water, O	nitration of the aromatic ring with nitric acid	-26.8	-25.4
COc1cscc1C + chlorine, ClCl -> COc1c(C)csc1Cl + hydrogen chloride, Cl	chlorination of the aromatic ring	-22.1	-22.4
COc1cscc1C + chlorine, ClCl -> COc1cscc1CCl + hydrogen chloride, Cl	chlorination of a saturated carbon	-26.7	-26.2
COc1cscc1C + chlorine, ClCl -> Cc1cscc1OCCl + hydrogen chloride, Cl	chlorination of a saturated carbon	-30.0	-29.5
OCCC1=CC(C2CO2)C1 + hydrogen chloride, Cl -> OCCC1(Cl)CC(C2CO2)C1	addition of hydrogen chloride to the C=C bond	-17.2	-6.7
OCCC1=CC(C2CO2)C1 + water, O -> OCCC1(O)CC(C2CO2)C1	addition of water to the C=C bond	-16.1	-4.6
OCCC1=CC(C2CO2)C1 + hydrogen chloride, Cl -> OCCC1CC(C2CO2)C1Cl	addition of hydrogen chloride to the C=C bond	-17.4	-7.4
OCCC1=CC(C2CO2)C1 + chlorine, ClCl -> OCCC1=CC(C2CO2)C1Cl + hydrogen chloride, Cl	chlorination of a saturated carbon	-28.8	-29.0
Cc1ncccc1C(C)C + nitric acid, O[N+](=O)[O-] -> Cc1nccc([N+](=O)[O-])c1C(C)C + water, O	nitration of the aromatic ring with nitric acid	-24.5	-22.8
Cc1ncccc1C(C)C + methane, C -> propane, CCC + Cc1cccnc1C	exchange of groups with methane	2.4	0.2
Cc1ncccc1C(C)C + chlorine, ClCl -> Cc1ncccc1C(C)CCl + hydrogen chloride, Cl	chlorination of a saturated carbon	-28.8	-28.3
Cc1ncccc1C(C)C + chlorine, ClCl -> Cc1nccc(Cl)c1C(C)C + hydrogen chloride, Cl	chlorination of the aromatic ring	-27.3	-26.7
C#CC1CCC(CCO)C1 -> C#CC1CCC(C=C)C1 + water, O	loss of water	8.1	-3.1
C#CC1CCC(CCO)C1 + chlorine, ClCl -> C#CC1CC(CCO)CC1Cl + hydrogen chloride, Cl	chlorination of a saturated carbon	-31.4	-30.6
C#CC1CCC(CCO)C1 -> C#CC1CCC(CC=O)C1 + hydrogen, [H][H]	loss of hydrogen from the alcohol	16.2	7.7
C#CC1CCC(CCO)C1 + methane, C -> C#CC1CCC(CC)C1 + methanol, CO	exchange of groups with methane	5.8	3.6
CN(C)CNS(=O)(=O)c1cccc(C(=O)O)c1 + methylamine, CN -> CNC(=O)c1cccc(S(=O)(=O)NCN(C)C)c1 + water, O	condensation of the acid with methylamine	-6.2	-5.5
CN(C)CNS(=O)(=O)c1cccc(C(=O)O)c1 + nitric acid, O[N+](=O)[O-] -> CN(C)CNS(=O)(=O)c1cccc(C(=O)O)c1[N+](=O)[O-] + water, O	nitration of the aromatic ring with nitric acid	-19.7	-17.6
CN(C)CNS(=O)(=O)c1cccc(C(=O)O)c1 + nitric acid, O[N+](=O)[O-] -> CN(C)CNS(=O)(=O)c1cc(C(=O)O)cc([N+](=O)[O-])c1 + water, O	nitration of the aromatic ring with nitric acid	-27.3	-25.6
CN(C)CNS(=O)(=O)c1cccc(C(=O)O)c1 + chlorine, ClCl -> CN(CCl)CNS(=O)(=O)c1cccc(C(=O)O)c1 + hydrogen chloride, Cl	chlorination of a saturated carbon	-34.1	-33.4
CC(=S)OCF + methane, C -> ethane, CC + FCOC=S	exchange of groups with methane	9.3	8.9
CC(=S)OCF + chlorine, ClCl -> FCOC(=S)CCl + hydrogen chloride, Cl	chlorination of a saturated carbon	-23.7	-23.0
CC(=S)OCF + chlorine, ClCl -> CC(=S)OC(F)Cl + hydrogen chloride, Cl	chlorination of a saturated carbon	-29.0	-28.2
CCC(=O)SC + hydrogen peroxide, OO -> CCC(=O)S(C)=O + water, O	oxidation of the sulfur atom with hydrogen peroxide	-41.6	-40.2
CCC(=O)SC + methane, C -> propane, CCC + CSC=O	exchange of groups with methane	10.0	8.8
CCC(=O)SC + chlorine, ClCl -> CCC(=O)SCCl + hydrogen chloride, Cl	chlorination of a saturated carbon	-25.4	-24.6
CCC(=O)SC + chlorine, ClCl -> CSC(=O)C(C)Cl + hydrogen chloride, Cl	chlorination of a saturated carbon	-26.9	-26.0
C=CCC(Cl)CCC + hydrogen chloride, Cl -> CCCC(Cl)CCCCl	addition of hydrogen chloride to the C=C bond	-15.7	-4.4
C=CCC(Cl)CCC + hydrogen chloride, Cl -> CCCC(Cl)CC(C)Cl	addition of hydrogen chloride to the C=C bond	-18.0	-6.9
C=CCC(Cl)CCC + hydrogen bromide, Br -> CCCC(Cl)CC(C)Br	addition of hydrogen bromide to the C=C bond	-19.8	-8.4
C=CCC(Cl)CCC + methane, C -> propene, C=CC + CCCC(C)Cl	exchange of groups with methane	2.1	0.3
COC(=O)CC(C)N + methane, C -> CCC(C)N + methyl formate, COC=O	exchange of groups with methane	11.2	9.0
COC(=O)CC(C)N + chlorine, ClCl -> COC(=O)CC(C)(N)Cl + hydrogen chloride, Cl	chlorination of a saturated carbon	-36.0	-34.9
COC(=O)CC(C)N + methane, C -> CCC(=O)OC + ethylamine, CCN	exchange of groups with methane	7.1	4.4
COC(=O)CC(C)N + water, O -> CC(N)CC(=O)O + methanol, CO	hydrolysis of the C(=O)-O bond	4.8	3.6